Reaction enthalpies from bond strengths, computed (isolated molecules, 298.15 K, bond dissociation enthalpies in kJ/mol, ±2 kJ/mol)

CCN1CCC(Cl)CC1 + water (O) -> ethanol (CCO) + ClC1CCNCC1: ΔH 41.4 kJ/mol
  broken: C-N in CCN1CCC(Cl)CC1 337.8, O-H in water (O) 496.4
  formed: C-O in ethanol (CCO) 392.7, N-H in ClC1CCNCC1 400.1